Computed effects of one substituent (isolated molecules, 298.15 K, from a machine-learned potential, ±0.6 kcal/mol)

**Bond dissociation enthalpy**

substituent    molecule                  product                           bond dissociation enthalpy (kcal/mol)
dimethylamino  CN(C)C(S)NC(=O)c1ccccc1   CN(C)C(S)NC(=O)c1c[c]ccc1 + [H]   112.8
methoxy        COC(S)NC(=O)c1ccccc1      COC(S)NC(=O)c1c[c]ccc1 + [H]      112.9
vinyl          C=CC(S)NC(=O)c1ccccc1     C=CC(S)NC(=O)c1c[c]ccc1 + [H]     112.9
mercapto       O=C(NC(S)S)c1ccccc1       O=C(NC(S)S)c1c[c]ccc1 + [H]       113.0
amino          NC(S)NC(=O)c1ccccc1       NC(S)NC(=O)c1c[c]ccc1 + [H]       113.0
carbamoyl      NC(=O)C(S)NC(=O)c1ccccc1  NC(=O)C(S)NC(=O)c1c[c]ccc1 + [H]  113.0
hydroxymethyl  O=C(NC(S)CO)c1ccccc1      O=C(NC(S)CO)c1c[c]ccc1 + [H]      113.0
carboxy        O=C(NC(S)C(=O)O)c1ccccc1  O=C(NC(S)C(=O)O)c1c[c]ccc1 + [H]  114.7

substituent  molecule                            product                                     bond dissociation enthalpy (kcal/mol)
carbamoyl    NC(=O)CNS(=O)(=O)c1cccc(F)c1        NC(=O)CNS(=O)(=O)c1c[c]cc(F)c1 + [H]        113.3
tert-butyl   CC(C)(C)CNS(=O)(=O)c1cccc(F)c1      CC(C)(C)CNS(=O)(=O)c1c[c]cc(F)c1 + [H]      113.4
ethyl        CCCNS(=O)(=O)c1cccc(F)c1            CCCNS(=O)(=O)c1c[c]cc(F)c1 + [H]            113.4
methoxy      COCNS(=O)(=O)c1cccc(F)c1            COCNS(=O)(=O)c1c[c]cc(F)c1 + [H]            113.5
carboxy      O=C(O)CNS(=O)(=O)c1cccc(F)c1        O=C(O)CNS(=O)(=O)c1c[c]cc(F)c1 + [H]        113.5
methylthio   CSCNS(=O)(=O)c1cccc(F)c1            CSCNS(=O)(=O)c1c[c]cc(F)c1 + [H]            113.5
fluoro       O=S(=O)(NCF)c1cccc(F)c1             O=S(=O)(NCF)c1c[c]cc(F)c1 + [H]             113.6
nitro        O=[N+]([O-])CNS(=O)(=O)c1cccc(F)c1  O=[N+]([O-])CNS(=O)(=O)c1c[c]cc(F)c1 + [H]  113.9

**Deprotonation enthalpy**

substituent      molecule           product                deprotonation enthalpy (kcal/mol)
nitro            O=[N+]([O-])CCCCF  O=[N+]([O-])[CH-]CCCF  350.4
formyl           O=CCCCCF           O=C[CH-]CCCF           357.7
acetyl           CC(=O)CCCCF        CC(=O)[CH-]CCCF        362.2
carboxy          O=C(O)CCCCF        O=C(O)[CH-]CCCF        364.8
methoxycarbonyl  COC(=O)CCCCF       COC(=O)[CH-]CCCF       365.8
methylsulfonyl   CS(=O)(=O)CCCCF    CS(=O)(=O)[CH-]CCCF    365.8
cyano            N#CCCCCF           N#C[CH-]CCCF           369.9
carbamoyl        NC(=O)CCCCF        NC(=O)[CH-]CCCF        371.5